**Computed bonds broken and formed (gas phase, 298.15 K, bond dissociation enthalpies in kJ/mol, ±2 kJ/mol)**

Nc1ccc(O)nc1 + hydrogen sulfide (S) → Oc1ccc(S)cn1 + ammonia (N): ΔH -6 kJ/mol
  broken: C-N in Nc1ccc(O)nc1 434, S-H in hydrogen sulfide (S) 380
  formed: C-S in Oc1ccc(S)cn1 371, N-H in ammonia (N) 449